Enthalpies of isomers, calculated (isolated molecules, 298.15 K)

C8H17O2P (±2 kJ/mol):

isomer,ΔH relative to the lowest isomer listed (kJ/mol)
CO[C@H]1CC[C@@H](P(C)C)CO1,132
CC(=O)CC[C@H](CO)P(C)C,88
CC[C@H](C)OC(=O)CP(C)C,22
CC(C)C[C@H](C(=O)O)P(C)C,0

C11H12O2 (±1 kJ/mol):

isomer,ΔH relative to the lowest isomer listed (kJ/mol)
COc1ccc(/C=C\CC=O)cc1,5
COc1ccc(/C=C/CC=O)cc1,0

C5H9FO (±0.7 kJ/mol):

isomer,ΔH relative to the lowest isomer listed (kJ/mol)
CC(C)[C@H]1O[C@H]1F,1
CC(C)[C@H]1O[C@@H]1F,0

C4H6N2O2 (±1.5 kJ/mol):

isomer,ΔH relative to the lowest isomer listed (kJ/mol)
NCc1nc(O)co1,18
NCc1coc(O)n1,6
Nc1nc(CO)co1,0

C13H24N4O2S (±1.3 kJ/mol):

isomer,ΔH relative to the lowest isomer listed (kJ/mol)
CCO[C@H]1C[C@@]1(S[C@H](c1nnon1)N(C)C)C(C)(C)C,11
CCO[C@H]1C[C@@]1(S[C@@H](c1nnon1)N(C)C)C(C)(C)C,7
CCO[C@H]1C[C@]1(S[C@@H](c1nnon1)N(C)C)C(C)(C)C,2
CCO[C@H]1C[C@]1(S[C@H](c1nnon1)N(C)C)C(C)(C)C,0

C8H18BNO3 (±1 kJ/mol):

isomer,ΔH relative to the lowest isomer listed (kJ/mol)
CCOC[C@H]1NCCC[C@H]1B(O)O,8
CCOC[C@H]1NCCC[C@@H]1B(O)O,0